Calculated dissociation curves (gas phase, molecules kept rigid in the shapes that they have in contact, zero with the same shapes far apart, ±0.004 eV)

**CC/C=N/C and acetylene (C#C), N···H**

distance (Å)	energy (eV)
1.85	-0.089
2.05	-0.170
2.25	-0.189
2.45	-0.179
2.65	-0.158
2.95	-0.122
3.25	-0.092
3.75	-0.057
4.25	-0.035
5.25	-0.016
6.25	-0.008
8.25	-0.002

**acetone (CC(C)=O) and fluoroform (FC(F)F), O···C**

distance (Å)	energy (eV)
2.68	-0.092
2.88	-0.188
3.08	-0.208
3.28	-0.197
3.48	-0.174
3.78	-0.137
4.08	-0.105
4.58	-0.069
5.08	-0.047
6.08	-0.024
7.08	-0.014
9.08	-0.006